Conformers of O=C(CCF)C(=O)CC(F)(F)F (calculated, isolated molecules, atoms numbered as in the SMILES, hydrogens last, ±0.1 kcal/mol):

conformer: shape | ΔE (kcal/mol)
1: O1-C2-C3-C4 22°; C2-C3-C4-F5 70°; O1-C2-C6-O7 176°; C2-C6-C8-C9 179°; C6-C8-C9-F10 -61° | 0.00
2: O1-C2-C3-C4 1°; C2-C3-C4-F5 180°; O1-C2-C6-O7 -180°; C2-C6-C8-C9 180°; C6-C8-C9-F10 -61° | 0.15
3: O1-C2-C3-C4 15°; C2-C3-C4-F5 71°; O1-C2-C6-O7 -166°; C2-C6-C8-C9 91°; C6-C8-C9-F10 64° | 0.17
4: O1-C2-C3-C4 -119°; C2-C3-C4-F5 54°; O1-C2-C6-O7 -165°; C2-C6-C8-C9 -178°; C6-C8-C9-F10 -60° | 0.20
5: O1-C2-C3-C4 1°; C2-C3-C4-F5 179°; O1-C2-C6-O7 164°; C2-C6-C8-C9 -91°; C6-C8-C9-F10 -64° | 0.25